**Calculated effects of one substituent (isolated molecules, 298.15 K, from a machine-learned potential, ±2 kJ/mol)**

**Addition of hydrogen cyanide to the carbonyl group with C#N**

substituent,molecule,product,reaction enthalpy (kJ/mol)
cyclobutyl,CC(=O)OCC(=O)CC(O)C1CCC1,CC(=O)OCC(O)(C#N)CC(O)C1CCC1,-52
hydroxymethyl,CC(=O)OCC(=O)CC(O)CO,CC(=O)OCC(O)(C#N)CC(O)CO,-46
H,CC(=O)OCC(=O)CCO,CC(=O)OCC(O)(C#N)CCO,-45
propargyl,C#CCC(O)CC(=O)COC(C)=O,C#CCC(O)CC(O)(C#N)COC(C)=O,-44
silyl,CC(=O)OCC(=O)CC(O)[SiH3],CC(=O)OCC(O)(C#N)CC(O)[SiH3],-43
fluoro,CC(=O)OCC(=O)CC(O)F,CC(=O)OCC(O)(C#N)CC(O)F,-38

**Bond dissociation enthalpy**

substituent,molecule,product,bond dissociation enthalpy (kJ/mol)
isopropyl,COOc1ccc(C(C)C)cc1,COOc1[c]cc(C(C)C)cc1 + [H],477
phenyl,COOc1ccc(-c2ccccc2)cc1,COOc1[c]cc(-c2ccccc2)cc1 + [H],478
bromo,COOc1ccc(Br)cc1,COOc1[c]cc(Br)cc1 + [H],479
hydroxy,COOc1ccc(O)cc1,COOc1[c]cc(O)cc1 + [H],479
methoxycarbonyl,COOc1ccc(C(=O)OC)cc1,COOc1[c]cc(C(=O)OC)cc1 + [H],479
acetoxy,COOc1ccc(OC(C)=O)cc1,COOc1[c]cc(OC(C)=O)cc1 + [H],479
H,COOc1ccccc1 (methylperoxybenzene),COOc1[c]cccc1 + [H],480
trifluoromethyl,COOc1ccc(C(F)(F)F)cc1,COOc1[c]cc(C(F)(F)F)cc1 + [H],481

substituent,molecule,product,bond dissociation enthalpy (kJ/mol)
bromo,CC(=O)OCCCCBr,CC(=O)OCC[CH]CBr + [H],402
methylthio,CSCCCCOC(C)=O,CSC[CH]CCOC(C)=O + [H],408
hydroxymethyl,CC(=O)OCCCCCO,CC(=O)OCC[CH]CCO + [H],411
aminomethyl,CC(=O)OCCCCCN,CC(=O)OCC[CH]CCN + [H],411
acetoxy,CC(=O)OCCCCOC(C)=O,CC(=O)OC[CH]CCOC(C)=O + [H],412
mercapto,CC(=O)OCCCCS,CC(=O)OCC[CH]CS + [H],412
nitroamino,CC(=O)OCCCCN[N+](=O)[O-],CC(=O)OCC[CH]CN[N+](=O)[O-] + [H],412
chloro,CC(=O)OCCCCCl,CC(=O)OCC[CH]CCl + [H],413
tert-butyl,CC(=O)OCCCCC(C)(C)C,CC(=O)OCC[CH]CC(C)(C)C + [H],413
hydroxy,CC(=O)OCCCCO,CC(=O)OCC[CH]CO + [H],413
carbamoyl,CC(=O)OCCCCC(N)=O,CC(=O)OCC[CH]CC(N)=O + [H],413
dimethylamino,CC(=O)OCCCCN(C)C,CC(=O)OCC[CH]CN(C)C + [H],413
phenyl,CC(=O)OCCCCc1ccccc1,CC(=O)OCC[CH]Cc1ccccc1 + [H],413
isopropyl,CC(=O)OCCCCC(C)C,CC(=O)OCC[CH]CC(C)C + [H],414
hydroperoxy,CC(=O)OCCCCOO,CC(=O)OCC[CH]COO + [H],414
methylsulfonyl,CC(=O)OCCCCS(C)(=O)=O,CC(=O)OCC[CH]CS(C)(=O)=O + [H],414
H,CCCCOC(C)=O,C[CH]CCOC(C)=O + [H],414
benzyl,CC(=O)OCCCCCc1ccccc1,CC(=O)OCC[CH]CCc1ccccc1 + [H],414
diazomethyl,CC(=O)OCCCCC=[N+]=[N-],CC(=O)OCC[CH]CC=[N+]=[N-] + [H],415
formyl,CC(=O)OCCCCC=O,CC(=O)OCC[CH]CC=O + [H],415
methylsulfonyloxy,CC(=O)OCCCCOS(C)(=O)=O,CC(=O)OCC[CH]COS(C)(=O)=O + [H],415
acetyl,CC(=O)CCCCOC(C)=O,CC(=O)C[CH]CCOC(C)=O + [H],415
methyl,CCCCCOC(C)=O,CC[CH]CCOC(C)=O + [H],415
ethynyl,C#CCCCCOC(C)=O,C#CC[CH]CCOC(C)=O + [H],415
acetamido,CC(=O)NCCCCOC(C)=O,CC(=O)NC[CH]CCOC(C)=O + [H],415
dimethoxyphosphoryloxy,COP(=O)(OC)OCCCCOC(C)=O,COP(=O)(OC)OC[CH]CCOC(C)=O + [H],416
amino,CC(=O)OCCCCN,CC(=O)OCC[CH]CN + [H],416
ethyl,CCCCCCOC(C)=O,CCC[CH]CCOC(C)=O + [H],416
cyclopropyl,CC(=O)OCCCCC1CC1,CC(=O)OCC[CH]CC1CC1 + [H],416
nitrooxy,CC(=O)OCCCCO[N+](=O)[O-],CC(=O)OCC[CH]CO[N+](=O)[O-] + [H],416
carboxy,CC(=O)OCCCCC(=O)O,CC(=O)OCC[CH]CC(=O)O + [H],416
methoxycarbonyl,COC(=O)CCCCOC(C)=O,COC(=O)C[CH]CCOC(C)=O + [H],416
azido,CC(=O)OCCCCN=[N+]=[N-],CC(=O)OCC[CH]CN=[N+]=[N-] + [H],417
vinyl,C=CCCCCOC(C)=O,C=CC[CH]CCOC(C)=O + [H],417
nitro,CC(=O)OCCCC[N+](=O)[O-],CC(=O)OCC[CH]C[N+](=O)[O-] + [H],418
methoxy,COCCCCOC(C)=O,COC[CH]CCOC(C)=O + [H],418
trifluoromethyl,CC(=O)OCCCCC(F)(F)F,CC(=O)OCC[CH]CC(F)(F)F + [H],419
fluoro,CC(=O)OCCCCF,CC(=O)OCC[CH]CF + [H],419
cyano,CC(=O)OCCCCC#N,CC(=O)OCC[CH]CC#N + [H],419